Bond dissociation enthalpies of CSC1CCC1Cl (calculated, gas phase, 298.15 K, from a machine-learned potential, ±1.8 kJ/mol)

{"bond": "C-S", "radicals_formed": "[CH3] (methyl radical) + [S]C1CCC1Cl", "bond_dissociation_enthalpy_kj_per_mol": 310}
{"bond": "C-S", "radicals_formed": "C[S] + ClC1[CH]CC1", "bond_dissociation_enthalpy_kj_per_mol": 314}
{"bond": "C-Cl", "radicals_formed": "CSC1[CH]CC1 + [Cl] (chlorine atom)", "bond_dissociation_enthalpy_kj_per_mol": 364}
{"bond": "C-H", "radicals_formed": "CS[C]1CCC1Cl + [H] (hydrogen atom)", "bond_dissociation_enthalpy_kj_per_mol": 386}
{"bond": "C-H", "radicals_formed": "[CH2]SC1CCC1Cl + [H] (hydrogen atom)", "bond_dissociation_enthalpy_kj_per_mol": 394}
{"bond": "C-H", "radicals_formed": "CSC1CC[C]1Cl + [H] (hydrogen atom)", "bond_dissociation_enthalpy_kj_per_mol": 407}
{"bond": "C-H", "radicals_formed": "CSC1C[CH]C1Cl + [H] (hydrogen atom)", "bond_dissociation_enthalpy_kj_per_mol": 421}
{"bond": "C-H", "radicals_formed": "CSC1[CH]CC1Cl + [H] (hydrogen atom)", "bond_dissociation_enthalpy_kj_per_mol": 423}